## Conformers, computed (isolated molecules, atoms numbered as in the SMILES, hydrogens last, ±0.4 kJ/mol)

### CO[C@@H]1CCC[C@@H]1S(C)(=O)=O

| conformer | shape | ΔE (kJ/mol) |
| --- | --- | --- |
| 1 | C1-O2-C3-C4 -83°; C6-C7-S8-C9 -52° | 0.00 |
| 2 | C1-O2-C3-C4 -65°; C6-C7-S8-C9 174° | 2.10 |
| 3 | C1-O2-C3-C4 -164°; C6-C7-S8-C9 -81° | 8.33 |
| 4 | C1-O2-C3-C4 -148°; C6-C7-S8-C9 70° | 8.52 |

### O[C@@H]1C[C@@H]1c1ccc(Cl)cc1

| conformer | shape | ΔE (kJ/mol) |
| --- | --- | --- |
| 1 | H12-O1-C2-C3 137°; C3-C4-C5-C6 -24° | 0.00 |
| 2 | H12-O1-C2-C3 -73°; C3-C4-C5-C6 48° | 5.97 |